# Calculated reaction enthalpies from bond strengths (gas phase, 298.15 K, bond dissociation enthalpies in kcal/mol, machine-learned potential, ±0.5 kcal/mol)

CBOc1ccccc1 + [H][H] → BC + Oc1ccccc1
Broken: B-O in CBOc1ccccc1 120.4, H-H in [H][H] 104.1
Formed: B-H in BC 104.2, O-H in Oc1ccccc1 87.6
ΔH = 224.5 - 191.8 = 32.7 kcal/mol